Isomers (computed, gas phase, 298.15 K)

C3H5BrOS (±0.16 kcal/mol)

| isomer | relative enthalpy (kcal/mol) |
| --- | --- |
| C[S@@](=O)/C=C\Br | 2.2 |
| C[S@@](=O)/C=C/Br | 0.0 |

C10H17F3N2O2S (±0.3 kcal/mol)

| isomer | relative enthalpy (kcal/mol) |
| --- | --- |
| O[C@@H]1NCC[C@@H]2SCN(CCOC(F)(F)F)C[C@H]12 | 1.8 |
| O[C@@H]1NCC[C@H]2SCN(CCOC(F)(F)F)C[C@@H]12 | 1.8 |
| O[C@@H]1NCC[C@H]2SCN(CCOC(F)(F)F)C[C@H]12 | 1.8 |
| O[C@@H]1NCC[C@@H]2SCN(CCOC(F)(F)F)C[C@@H]12 | 0.0 |

C11H20N2O (±0.2 kcal/mol)

| isomer | relative enthalpy (kcal/mol) |
| --- | --- |
| CC(=O)N[C@@H]1CC[C@@H]2CCCCN[C@H]21 | 3.7 |
| CC(=O)N[C@@H]1CC[C@H]2CCCCN[C@@H]21 | 3.1 |
| CC(=O)N[C@@H]1CC[C@@H]2CCCCN[C@@H]21 | 1.4 |
| CC(=O)N[C@@H]1CC[C@H]2CCCCN[C@H]21 | 0.0 |

C9H11NO (±0.2 kcal/mol)

| isomer | relative enthalpy (kcal/mol) |
| --- | --- |
| CC(=O)N[C@H]1[C@@H]2C=CC=C[C@@H]21 | 2.1 |
| CC(=O)N[C@@H]1[C@@H]2C=CC=C[C@@H]21 | 0.0 |

C10H18O3 (±0.2 kcal/mol)

| isomer | relative enthalpy (kcal/mol) |
| --- | --- |
| COC[C@@H](O)/C=C\C(=O)C(C)(C)C | 1.5 |
| COC[C@@H](O)/C=C/C(=O)C(C)(C)C | 0.0 |

C10H9ClN4O2 (±0.7 kcal/mol)

| isomer | relative enthalpy (kcal/mol) |
| --- | --- |
| Cc1nnnc([C@@H](Cl)c2ccco2)c1/C=N/O | 86.1 |
| COc1cccc(NC(=O)c2nnc(Cl)[nH]2)c1 | 0.0 |

C9H13N (±0.2 kcal/mol)

| isomer | relative enthalpy (kcal/mol) |
| --- | --- |
| C=C(C#N)/C=C\C(C)(C)C | 8.4 |
| C=C(C#N)/C=C/C(C)(C)C | 0.0 |

C18H25N3OSSi (±0.3 kcal/mol)

| isomer | relative enthalpy (kcal/mol) |
| --- | --- |
| C#C[C@@](C)(/C=C/Cc1c(C#N)nsc1NO)[C@@H]1CC[C@@H]1[Si](C)(C)C | 5.4 |
| C#C[C@@](C)(/C=C/Cc1c(C#N)nsc1NO)[C@H]1CC[C@H]1[Si](C)(C)C | 3.2 |
| C#C[C@@](C)(/C=C/Cc1c(C#N)nsc1NO)[C@H]1CC[C@@H]1[Si](C)(C)C | 1.2 |
| C#C[C@@](C)(/C=C/Cc1c(C#N)nsc1NO)[C@@H]1CC[C@H]1[Si](C)(C)C | 0.0 |